**Computed conformers (gas phase, atoms numbered as in the SMILES, hydrogens last, from a machine-learned potential, ±0.1 kcal/mol)**

CS(=O)(=O)[C@H]1CCN(c2ccccc2)C1

| conformer | shape | energy above the lowest (kcal/mol) |
| --- | --- | --- |
| 1 | C1-S2-C5-C6 -59°; C7-N8-C9-C10 21° | 0.00 |
| 2 | C1-S2-C5-C6 178°; C7-N8-C9-C10 -14° | 0.65 |
| 3 | C1-S2-C5-C6 -180°; C7-N8-C9-C10 -172° | 0.66 |
| 4 | C1-S2-C5-C6 71°; C7-N8-C9-C10 -16° | 0.90 |
| 5 | C1-S2-C5-C6 68°; C7-N8-C9-C10 161° | 0.99 |

CP(C)C[C@](N)(C#N)[Si](C)(C)C

| conformer | shape | energy above the lowest (kcal/mol) |
| --- | --- | --- |
| 1 | C1-P2-C4-C5 95°; P2-C4-C5-N6 64°; C4-C5-N6-H21 -174°; C4-C5-Si9-C10 69° | 0.00 |
| 2 | C1-P2-C4-C5 172°; P2-C4-C5-N6 -176°; C4-C5-N6-H21 -57°; C4-C5-Si9-C10 -39° | 1.30 |
| 3 | C1-P2-C4-C5 -102°; P2-C4-C5-N6 52°; C4-C5-N6-H21 -67°; C4-C5-Si9-C10 -58° | 1.79 |
| 4 | C1-P2-C4-C5 94°; P2-C4-C5-N6 58°; C4-C5-N6-H21 -55°; C4-C5-Si9-C10 -69° | 1.80 |
| 5 | C1-P2-C4-C5 -175°; P2-C4-C5-N6 -65°; C4-C5-N6-H21 -63°; C4-C5-Si9-C10 161° | 2.38 |

O=Cc1nnc(O)s1

| conformer | shape | energy above the lowest (kcal/mol) |
| --- | --- | --- |
| 1 | O1-C2-C3-N4 -180°; N5-C6-O7-H10 1° | 0.00 |
| 2 | O1-C2-C3-N4 -180°; N5-C6-O7-H10 180° | 4.34 |
| 3 | O1-C2-C3-N4 -1°; N5-C6-O7-H10 0° | 5.68 |

O=C1CC[C@H](O)C[C@H]1S

| conformer | shape | energy above the lowest (kcal/mol) |
| --- | --- | --- |
| 1 | C4-C5-O6-H15 64°; C7-C8-S9-H19 118° | 0.00 |
| 2 | C4-C5-O6-H15 64°; C7-C8-S9-H19 -60° | 0.91 |
| 3 | C4-C5-O6-H15 179°; C7-C8-S9-H19 56° | 2.08 |
| 4 | C4-C5-O6-H15 64°; C7-C8-S9-H19 -65° | 2.74 |
| 5 | C4-C5-O6-H15 67°; C7-C8-S9-H19 176° | 3.45 |

CC(=O)NCS[C@H]1SC[C@H](F)N[C@H]([Si](C)(C)C)[C@H]1NC(=O)CN

| conformer | shape | energy above the lowest (kcal/mol) |
| --- | --- | --- |
| 1 | C1-C2-N4-C5 -176°; C2-N4-C5-S6 68°; N4-C5-S6-C7 43°; C5-S6-C7-S8 81°; N12-C13-Si14-C15 49°; hydrogen bond N23-H···O3 2.28 Å | 0.00 |
| 2 | C1-C2-N4-C5 -174°; C2-N4-C5-S6 69°; N4-C5-S6-C7 45°; C5-S6-C7-S8 73°; N12-C13-Si14-C15 177° | 1.15 |
| 3 | C1-C2-N4-C5 169°; C2-N4-C5-S6 -90°; N4-C5-S6-C7 -87°; C5-S6-C7-S8 70°; N12-C13-Si14-C15 46° | 2.05 |
| 4 | C1-C2-N4-C5 -176°; C2-N4-C5-S6 81°; N4-C5-S6-C7 59°; C5-S6-C7-S8 69°; N12-C13-Si14-C15 45° | 2.13 |
| 5 | C1-C2-N4-C5 -173°; C2-N4-C5-S6 81°; N4-C5-S6-C7 -162°; C5-S6-C7-S8 58°; N12-C13-Si14-C15 59° | 3.50 |

CC(=O)NCS[C@H]1SC[C@H](F)N[C@H]([Si](C)(C)C)[C@@H]1NC(=O)CN

| conformer | shape | energy above the lowest (kcal/mol) |
| --- | --- | --- |
| 1 | C1-C2-N4-C5 -172°; C2-N4-C5-S6 72°; N4-C5-S6-C7 39°; C5-S6-C7-S8 78°; N12-C13-Si14-C15 66°; hydrogen bond N12-H···O21 2.12 Å; hydrogen bond N23-H···O3 2.22 Å | 0.00 |
| 2 | C1-C2-N4-C5 173°; C2-N4-C5-S6 -85°; N4-C5-S6-C7 -83°; C5-S6-C7-S8 63°; N12-C13-Si14-C15 47° | 0.90 |
| 3 | C1-C2-N4-C5 173°; C2-N4-C5-S6 -100°; N4-C5-S6-C7 73°; C5-S6-C7-S8 72°; N12-C13-Si14-C15 -58° | 1.53 |
| 4 | C1-C2-N4-C5 175°; C2-N4-C5-S6 -84°; N4-C5-S6-C7 142°; C5-S6-C7-S8 153°; N12-C13-Si14-C15 -88° | 2.13 |
| 5 | C1-C2-N4-C5 170°; C2-N4-C5-S6 -103°; N4-C5-S6-C7 67°; C5-S6-C7-S8 85°; N12-C13-Si14-C15 -44° | 3.65 |